Acidities of O=C(O)c1cc2cccc(O)c2[nH]1 (computed, gas phase, 298.15 K, ±2 kJ/mol)

ion formed	atom	deprotonation enthalpy (kJ/mol)
O=C([O-])c1cc2cccc(O)c2[nH]1	O	1398
O=C(O)c1cc2cccc(O)c2[n-]1	N	1406
O=C(O)c1cc2cccc([O-])c2[nH]1	O	1417